Computed geometry of CC(C)(C)c1cnc(C(=O)CS)nc1/N=C\c1nnon1, C12H14N6O2S (gas phase, Å, at the energy minimum)

Rotational constants (GHz): 0.320, 0.244, 0.159

35
CC(C)(C)c1cnc(C(=O)CS)nc1/N=C\c1nnon1 C12H14N6O2S
H -1.7162 0.0289 3.1303
N -1.2862 1.1994 -4.1187
H -1.5284 -1.3227 -3.3571
N 1.0896 0.2095 -1.0862
C -1.5548 -1.0196 2.8772
H 5.5560 0.4648 -0.6590
H -1.2114 -2.9626 0.0543
H -2.1172 -3.2790 1.5398
H -2.8901 0.3224 0.8779
C -1.4526 -1.2352 1.3670
H -2.4053 -1.5869 3.2534
H -0.3613 -3.0974 1.5982
S 5.0692 0.6465 0.5742
H -0.6647 -1.3726 3.3985
H 3.6441 2.4366 1.1066
H 0.4223 0.3814 2.6254
N -0.6606 -1.2218 -1.5314
C 1.8312 0.8939 -0.2213
C -0.2758 -0.4681 0.7787
C -1.1037 -0.6808 -2.5928
H 4.6757 2.8780 -0.2893
C 4.0659 2.1029 0.1629
H -2.8028 -0.9674 -0.3289
C 0.5792 0.3017 1.5600
C 2.9832 1.6860 -0.7967
O 3.0314 1.9455 -1.9758
C -1.1536 0.7545 -2.9041
N 1.6318 0.9792 1.0874
C -2.7641 -0.7513 0.7360
C 0.0499 -0.4526 -0.5916
N -1.1665 1.7906 -1.9854
N -1.2852 2.8570 -2.6258
O -1.3552 2.5375 -3.9903
H -3.6034 -1.2608 1.2107
C -1.2705 -2.7375 1.1159